## Bonds broken and formed (calculated, isolated molecules, 298.15 K, bond dissociation enthalpies in kcal/mol, ±0.6 kcal/mol)

OB(O)c1ccc(Cl)cc1 + [H][H] (hydrogen) → OB(O)c1ccccc1 (dihydroxyborylbenzene) + Cl (hydrogen chloride): ΔH -14.5 kcal/mol
  broken: C-Cl in OB(O)c1ccc(Cl)cc1 96.9, H-H in [H][H] (hydrogen) 104.1
  formed: C-H in OB(O)c1ccccc1 (dihydroxyborylbenzene) 112.5, Cl-H in Cl (hydrogen chloride) 103.0

CCc1cccc(C(=O)OCN(C)C)c1 + OO (hydrogen peroxide) → CN(C)CO + CCc1cccc(C(=O)OO)c1: ΔH 0.1 kcal/mol
  broken: C-O in CCc1cccc(C(=O)OCN(C)C)c1 85.5, O-O in OO (hydrogen peroxide) 50.1
  formed: C-O in CN(C)CO 90.2, O-O in CCc1cccc(C(=O)OO)c1 45.3

Cc1ccc(C=CC(=O)CC(C)(C)C)cc1 + Br (hydrogen bromide) → Cc1ccc(C=CC(=O)CBr)cc1 + CC(C)C (isobutane): ΔH 7.7 kcal/mol
  broken: C-C in Cc1ccc(C=CC(=O)CC(C)(C)C)cc1 79.9, Br-H in Br (hydrogen bromide) 87.2
  formed: C-Br in Cc1ccc(C=CC(=O)CBr)cc1 62.6, C-H in CC(C)C (isobutane) 96.8